Conformers (calculated, gas phase, atoms numbered as in the SMILES, hydrogens last, ±0.4 kJ/mol)

**C=Cc1cccc(C(C)(C)C)n1**

| conformer | shape | relative energy (kJ/mol) |
| --- | --- | --- |
| 1 | C1-C2-C3-C4 -180°; C6-C7-C8-C9 0° | 0.00 |
| 2 | C1-C2-C3-C4 4°; C6-C7-C8-C9 0° | 2.82 |
| 3 | C1-C2-C3-C4 -180°; C6-C7-C8-C9 -60° | 3.00 |
| 4 | C1-C2-C3-C4 -13°; C6-C7-C8-C9 179° | 6.94 |

**C=Cc1cccc(CC)n1**

| conformer | shape | relative energy (kJ/mol) |
| --- | --- | --- |
| 1 | C1-C2-C3-C4 -179°; C6-C7-C8-C9 107° | 0.00 |
| 2 | C1-C2-C3-C4 1°; C6-C7-C8-C9 109° | 2.87 |

**CC(=O)Nc1cccc(-c2ccccc2)n1**

| conformer | shape | relative energy (kJ/mol) |
| --- | --- | --- |
| 1 | C1-C2-N4-C5 178°; C2-N4-C5-C6 1°; C8-C9-C10-C11 -153° | 0.00 |
| 2 | C1-C2-N4-C5 3°; C2-N4-C5-C6 176°; C8-C9-C10-C11 -27° | 14.41 |
| 3 | C1-C2-N4-C5 -4°; C2-N4-C5-C6 31°; C8-C9-C10-C11 154° | 19.05 |
| 4 | C1-C2-N4-C5 0°; C2-N4-C5-C6 2°; C8-C9-C10-C11 -154° | 19.61 |
| 5 | C1-C2-N4-C5 178°; C2-N4-C5-C6 -147°; C8-C9-C10-C11 159° | 30.99 |